Proton affinities, calculated (isolated molecules, 298.15 K, machine-learned potential, ±0.02 eV)

N#CN(C#N)C(=O)c1nnc(Oc2nnns2)o1:

ion formed	atom	proton affinity (eV)
N#CN(C#N)C(=O)c1nnc(Oc2n[nH+]ns2)o1	N	8.347
N#CN(C#N)C(=O)c1n[nH+]c(Oc2nnns2)o1	N	8.276
N#CN(C#N)C(=O)c1nnc(Oc2[nH+]nns2)o1	N	8.237
N#CN(C#N)C(=O)c1nnc(Oc2nn[nH+]s2)o1	N	8.127
N#CN(C#N)C(=O)c1[nH+]nc(Oc2nnns2)o1	N	7.950
N#CN(C#[NH+])C(=O)c1nnc(Oc2nnns2)o1	N	7.579
N#CN(C#N)C(=[OH+])c1nnc(Oc2nnns2)o1	O	7.261
N#CN(C#N)C(=O)c1nnc([OH+]c2nnns2)o1	O	5.503

O=[N+]([O-])N1CCN(F)CC1:

ion formed	atom	proton affinity (eV)
O=[N+]([O-])N1CC[NH+](F)CC1	N	8.594
O=[N+]([O-])[NH+]1CCN(F)CC1	N	8.305

CC(N)C(=O)NCCN:

ion formed	atom	proton affinity (eV)
CC(N)C(=O)NCC[NH3+]	N	10.261
CC([NH3+])C(=O)NCCN	N	9.909

C=CCC(=NO)C(C)C:

ion formed	atom	proton affinity (eV)
C=CCC(=[NH+]O)C(C)C	N	9.340
C=CCC(=N[OH2+])C(C)C	O	8.369

O=CC1CC(C(F)(F)F)CCC1=O:

ion formed	atom	proton affinity (eV)
O=CC1CC(C(F)(F)F)CCC1=[OH+]	O	8.691

O=CC1=CC2CCC1C2:

ion formed	atom	proton affinity (eV)
[OH+]=CC1=CC2CCC1C2	O	8.884

N#CCS:

ion formed	atom	proton affinity (eV)
[NH+]#CCS	N	8.035
N#CC[SH2+]	S	7.386

CC(=O)OOC(=O)CN(C)C:

ion formed	atom	proton affinity (eV)
CC(=O)OOC(=O)C[NH+](C)C	N	9.824

methoxycyclohexane, COC1CCCCC1:

ion formed	atom	proton affinity (eV)
C[OH+]C1CCCCC1	O	8.680

CC(C)c1cccc(C(=O)CC(C)(C)C)c1:

ion formed	atom	proton affinity (eV)
CC(C)c1cccc(C(=[OH+])CC(C)(C)C)c1	O	9.143

CC(=O)Nc1coc(Cl)n1:

ion formed	atom	proton affinity (eV)
CC(=[OH+])Nc1coc(Cl)n1	O	9.180
CC(=O)Nc1coc(Cl)[nH+]1	N	9.140